Bond strengths (calculated, gas phase, 298.15 K, some bonds left out, ±2 kJ/mol)

**NCC1CCNC(Cl)CC1**

{"bond": "C-C", "radicals_formed": "[CH2]N + ClC1CC[CH]CCN1", "bond_dissociation_enthalpy_kj_per_mol": 333.9}
{"bond": "C-Cl", "radicals_formed": "NCC1CC[CH]NCC1 + chlorine atom, [Cl]", "bond_dissociation_enthalpy_kj_per_mol": 345.5}
{"bond": "C-N", "radicals_formed": "amino radical, [NH2] + [CH2]C1CCNC(Cl)CC1", "bond_dissociation_enthalpy_kj_per_mol": 360.8}
{"bond": "C-H", "radicals_formed": "N[CH]C1CCNC(Cl)CC1 + hydrogen atom, [H]", "bond_dissociation_enthalpy_kj_per_mol": 385.3}
{"bond": "C-H", "radicals_formed": "NCC1C[CH]NC(Cl)CC1 + hydrogen atom, [H]", "bond_dissociation_enthalpy_kj_per_mol": 387.2}
{"bond": "C-H", "radicals_formed": "NCC1CCN[C](Cl)CC1 + hydrogen atom, [H]", "bond_dissociation_enthalpy_kj_per_mol": 393.8}
{"bond": "C-H", "radicals_formed": "NCC1C[CH]C(Cl)NCC1 + hydrogen atom, [H]", "bond_dissociation_enthalpy_kj_per_mol": 402.7}
{"bond": "C-H", "radicals_formed": "NC[C]1CCNC(Cl)CC1 + hydrogen atom, [H]", "bond_dissociation_enthalpy_kj_per_mol": 406.2}
{"bond": "C-H", "radicals_formed": "NCC1[CH]CC(Cl)NCC1 + hydrogen atom, [H]", "bond_dissociation_enthalpy_kj_per_mol": 411.1}
{"bond": "N-H", "radicals_formed": "NCC1CC[N]C(Cl)CC1 + hydrogen atom, [H]", "bond_dissociation_enthalpy_kj_per_mol": 413.6}
{"bond": "C-H", "radicals_formed": "NCC1[CH]CNC(Cl)CC1 + hydrogen atom, [H]", "bond_dissociation_enthalpy_kj_per_mol": 414.2}
{"bond": "N-H", "radicals_formed": "[NH]CC1CCNC(Cl)CC1 + hydrogen atom, [H]", "bond_dissociation_enthalpy_kj_per_mol": 415.1}

**NCC1CCNC1F**

{"bond": "C-C", "radicals_formed": "[CH2]N + FC1[CH]CCN1", "bond_dissociation_enthalpy_kj_per_mol": 339.5}
{"bond": "C-N", "radicals_formed": "amino radical, [NH2] + [CH2]C1CCNC1F", "bond_dissociation_enthalpy_kj_per_mol": 360.7}
{"bond": "C-H", "radicals_formed": "N[CH]C1CCNC1F + hydrogen atom, [H]", "bond_dissociation_enthalpy_kj_per_mol": 382.7}
{"bond": "C-H", "radicals_formed": "NCC1C[CH]NC1F + hydrogen atom, [H]", "bond_dissociation_enthalpy_kj_per_mol": 386.7}
{"bond": "C-H", "radicals_formed": "NC[C]1CCNC1F + hydrogen atom, [H]", "bond_dissociation_enthalpy_kj_per_mol": 406.0}
{"bond": "C-H", "radicals_formed": "NCC1[CH]CNC1F + hydrogen atom, [H]", "bond_dissociation_enthalpy_kj_per_mol": 410.6}
{"bond": "N-H", "radicals_formed": "[NH]CC1CCNC1F + hydrogen atom, [H]", "bond_dissociation_enthalpy_kj_per_mol": 417.8}
{"bond": "N-H", "radicals_formed": "NCC1CC[N]C1F + hydrogen atom, [H]", "bond_dissociation_enthalpy_kj_per_mol": 418.1}
{"bond": "C-F", "radicals_formed": "NCC1[CH]NCC1 + fluorine atom, [F]", "bond_dissociation_enthalpy_kj_per_mol": 479.6}

**NCC1CCc2cccc(CCO)c21**

{"bond": "C-C", "radicals_formed": "[CH2]N + OCCc1cccc2c1[CH]CC2", "bond_dissociation_enthalpy_kj_per_mol": 293.0}
{"bond": "C-C", "radicals_formed": "[CH2]c1cccc2c1C(CN)CC2 + [CH2]O", "bond_dissociation_enthalpy_kj_per_mol": 316.6}
{"bond": "C-N", "radicals_formed": "amino radical, [NH2] + [CH2]C1CCc2cccc(CCO)c21", "bond_dissociation_enthalpy_kj_per_mol": 364.5}
{"bond": "C-H", "radicals_formed": "NCC1C[CH]c2cccc(CCO)c21 + hydrogen atom, [H]", "bond_dissociation_enthalpy_kj_per_mol": 366.0}
{"bond": "C-H", "radicals_formed": "NC[C]1CCc2cccc(CCO)c21 + hydrogen atom, [H]", "bond_dissociation_enthalpy_kj_per_mol": 370.7}
{"bond": "C-H", "radicals_formed": "NCC1CCc2cccc([CH]CO)c21 + hydrogen atom, [H]", "bond_dissociation_enthalpy_kj_per_mol": 380.3}
{"bond": "C-H", "radicals_formed": "N[CH]C1CCc2cccc(CCO)c21 + hydrogen atom, [H]", "bond_dissociation_enthalpy_kj_per_mol": 384.1}
{"bond": "C-H", "radicals_formed": "NCC1CCc2cccc(C[CH]O)c21 + hydrogen atom, [H]", "bond_dissociation_enthalpy_kj_per_mol": 388.9}
{"bond": "C-O", "radicals_formed": "[CH2]Cc1cccc2c1C(CN)CC2 + hydroxyl radical, [OH]", "bond_dissociation_enthalpy_kj_per_mol": 401.3}
{"bond": "C-H", "radicals_formed": "NCC1[CH]Cc2cccc(CCO)c21 + hydrogen atom, [H]", "bond_dissociation_enthalpy_kj_per_mol": 412.7}
{"bond": "N-H", "radicals_formed": "[NH]CC1CCc2cccc(CCO)c21 + hydrogen atom, [H]", "bond_dissociation_enthalpy_kj_per_mol": 417.7}
{"bond": "C-C", "radicals_formed": "NCC1CCc2ccc[c]c21 + [CH2]CO", "bond_dissociation_enthalpy_kj_per_mol": 436.4}
{"bond": "O-H", "radicals_formed": "NCC1CCc2cccc(CC[O])c21 + hydrogen atom, [H]", "bond_dissociation_enthalpy_kj_per_mol": 445.4}
{"bond": "C-H", "radicals_formed": "NCC1CCc2cc[c]c(CCO)c21 + hydrogen atom, [H]", "bond_dissociation_enthalpy_kj_per_mol": 469.7}
{"bond": "C-H", "radicals_formed": "NCC1CCc2c[c]cc(CCO)c21 + hydrogen atom, [H]", "bond_dissociation_enthalpy_kj_per_mol": 470.4}
{"bond": "C-H", "radicals_formed": "NCC1CCc2[c]ccc(CCO)c21 + hydrogen atom, [H]", "bond_dissociation_enthalpy_kj_per_mol": 471.3}